Tautomeric equilibria (calculated, isolated molecules, 298.15 K, ±1.4 kJ/mol)

| tautomer A | tautomer B | ΔH (A to B) (kJ/mol) | ΔG (A to B) (kJ/mol) | B at equilibrium (%) |
| --- | --- | --- | --- | --- |
| S=c1cc(Br)o[nH]1 | Sc1cc(Br)on1 | -41 | -43 | >99 |
| S=c1cc(Cl)[nH]o1 | Sc1cc(Cl)no1 | -43 | -48 | >99 |
| S=C1CC(Cl)=NO1 | Sc1cc(Cl)no1 | -28 | -32 | >99 |
| BrC1Cc2nn[nH]c21 | BrC1Cc2n[nH]nc21 | -15 | -15 | >99 |
| BrC1Cc2[nH]nnc21 | BrC1Cc2n[nH]nc21 | -14 | -14 | >99 |